## Computed reaction thermochemistry (gas phase, 298.15 K, ±3 kJ/mol)

reaction: type, heat of reaction (kJ/mol), Gibbs energy of reaction (kJ/mol)
NCc1cc([N+](=O)[O-])c([N+](=O)[O-])cn1 + O (water) ⇌ NCc1cc([N+](=O)[O-])ccn1 + O[N+](=O)[O-] (nitric acid): reverse of the nitration of the aromatic ring with nitric acid, 77, 71
NCc1cc(-c2ccccc2)nc([N+](=O)[O-])c1 + O (water) ⇌ NCc1ccnc(-c2ccccc2)c1 + O[N+](=O)[O-] (nitric acid): reverse of the nitration of the aromatic ring with nitric acid, 125, 119
NCc1cc(C(F)(F)F)ncc1[N+](=O)[O-] + O (water) ⇌ NCc1ccnc(C(F)(F)F)c1 + O[N+](=O)[O-] (nitric acid): reverse of the nitration of the aromatic ring with nitric acid, 103, 95
NCc1ccnc(C(N)=O)c1[N+](=O)[O-] + O (water) ⇌ NCc1ccnc(C(N)=O)c1 + O[N+](=O)[O-] (nitric acid): reverse of the nitration of the aromatic ring with nitric acid, 89, 82